## Bond strengths (calculated, isolated molecules, 298.15 K, from a machine-learned potential, ±0.5 kcal/mol)

### CCc1ccc(S)nn1

bond	radicals formed	bond dissociation enthalpy (kcal/mol)
C-H	CCc1c[c]c(S)nn1 + hydrogen atom, [H]	111.2
C-H	CCc1[c]cc(S)nn1 + hydrogen atom, [H]	111.0
C-H	[CH2]Cc1ccc(S)nn1 + hydrogen atom, [H]	101.7
C-C	ethyl radical, [CH2]C + Sc1cc[c]nn1	101.1
C-H	C[CH]c1ccc(S)nn1 + hydrogen atom, [H]	87.7
S-H	CCc1ccc([S])nn1 + hydrogen atom, [H]	86.5
C-S	CCc1cc[c]nn1 + sulfanyl radical, [SH]	86.0
C-C	methyl radical, [CH3] + [CH2]c1ccc(S)nn1	79.0

### CS(=O)PCF

bond	radicals formed	bond dissociation enthalpy (kcal/mol)
C-F	[CH2]PS(C)=O + fluorine atom, [F]	104.8
C-H	[CH2]S(=O)PCF + hydrogen atom, [H]	100.0
C-H	CS(=O)P[CH]F + hydrogen atom, [H]	94.9
P-H	CS(=O)[P]CF + hydrogen atom, [H]	82.8
C-P	CS(=O)[PH] + [CH2]F	72.2
C-S	methyl radical, [CH3] + O=[S]PCF	55.2
P-S	C[S]=O + FC[PH]	41.3

### C=C(C)CC(=O)SC

bond	radicals formed	bond dissociation enthalpy (kcal/mol)
C-H	[CH]=C(C)CC(=O)SC + hydrogen atom, [H]	112.3
C-C	C=[C]CC(=O)SC + methyl radical, [CH3]	100.4
C-H	[CH2]SC(=O)CC(=C)C + hydrogen atom, [H]	95.5
C-C	C=[C]C + [CH2]C(=O)SC	93.3
C-H	[CH2]C(=C)CC(=O)SC + hydrogen atom, [H]	89.0
C-H	C=C(C)[CH]C(=O)SC + hydrogen atom, [H]	82.8
C-S	C=C(C)CC(=O)[S] + methyl radical, [CH3]	76.3
C-S	C=C(C)C[C]=O + C[S]	74.9
C-C	[CH2]C(=C)C + CS[C]=O	69.6